# Calculated dissociation curves (isolated molecules, molecules kept rigid in the shapes that they have in contact, zero with the same shapes far apart, from a machine-learned potential, ±0.4 kJ/mol)

## OC[C@@H]1CS1 and 2-pyridone, O=c1cccc[nH]1, H···O

| distance (Å) | interaction energy (kJ/mol) |
| --- | --- |
| 1.42 | -27 |
| 1.62 | -53 |
| 1.82 | -59 |
| 2.02 | -56 |
| 2.22 | -49 |
| 2.52 | -38 |
| 2.82 | -29 |
| 3.32 | -17 |
| 3.82 | -11 |
| 4.82 | -4 |
| 5.82 | -2 |
| 7.82 | -1 |

## NCS and benzene, c1ccccc1, S···C

| distance (Å) | interaction energy (kJ/mol) |
| --- | --- |
| 3.36 | -9 |
| 3.56 | -16 |
| 3.76 | -17 |
| 3.96 | -17 |
| 4.16 | -15 |
| 4.46 | -11 |
| 4.76 | -9 |
| 5.26 | -5 |
| 5.76 | -4 |
| 6.76 | -2 |
| 7.76 | -1 |
| 9.76 | 0 |